Reaction enthalpies from bond strengths (calculated, gas phase, 298.15 K, bond dissociation enthalpies in kcal/mol, from a machine-learned potential, ±0.5 kcal/mol):

N#CCC1CC(=O)OC1=O + Br → N#CCC1C(=O)OC(=O)C1Br + [H][H]
Broken: C-H in N#CCC1CC(=O)OC1=O 95.6, Br-H in Br 87.2
Formed: C-Br in N#CCC1C(=O)OC(=O)C1Br 60.4, H-H in [H][H] 104.1
ΔH = 182.8 - 164.5 = 18.3 kcal/mol

Nc1ccc(C2CC(=O)OC2=O)cc1 + N → NN + O=C1CC(c2ccccc2)C(=O)O1
Broken: N-C in Nc1ccc(C2CC(=O)OC2=O)cc1 105.0, N-H in N 107.2
Formed: N-N in NN 65.4, C-H in O=C1CC(c2ccccc2)C(=O)O1 113.3
ΔH = 212.2 - 178.7 = 33.5 kcal/mol

O=C(O)CC1CC(=O)OC1=O + Cl → O=C(O)Cl + CC1CC(=O)OC1=O
Broken: C-C in O=C(O)CC1CC(=O)OC1=O 94.3, Cl-H in Cl 103.0
Formed: C-Cl in O=C(O)Cl 84.1, C-H in CC1CC(=O)OC1=O 102.6
ΔH = 197.3 - 186.7 = 10.6 kcal/mol